Computed conformers (gas phase, atoms numbered as in the SMILES, hydrogens last, from a machine-learned potential, ±0.1 kcal/mol)

**CC[C@@H]1C[C@@](CC)(C(N)=O)S[C@H](CCO)[C@@H]1Br**

conformer,shape,energy above the lowest (kcal/mol)
1,C1-C2-C3-C4 -179°; C4-C5-C6-C7 66°; C4-C5-C8-N9 160°; C5-C8-N9-H31 -178°; S11-C12-C13-C14 -177°; C2 on C3 equatorial; C6 on C5 equatorial; C8 on C5 axial; C13 on C12 equatorial; Br17 on C16 axial,0.00
2,C1-C2-C3-C4 -179°; C4-C5-C6-C7 66°; C4-C5-C8-N9 161°; C5-C8-N9-H31 -17°; S11-C12-C13-C14 156°; C2 on C3 equatorial; C6 on C5 equatorial; C8 on C5 axial; C13 on C12 equatorial; Br17 on C16 axial,2.01
3,C1-C2-C3-C4 -71°; C4-C5-C6-C7 179°; C4-C5-C8-N9 138°; C5-C8-N9-H31 171°; S11-C12-C13-C14 179°; C2 on C3 equatorial; C6 on C5 equatorial; C8 on C5 axial; C13 on C12 equatorial; Br17 on C16 axial,2.07
4,C1-C2-C3-C4 -72°; C4-C5-C6-C7 179°; C4-C5-C8-N9 138°; C5-C8-N9-H31 171°; S11-C12-C13-C14 65°; C2 on C3 equatorial; C6 on C5 equatorial; C8 on C5 axial; C13 on C12 equatorial; Br17 on C16 axial,2.38
5,C1-C2-C3-C4 -73°; C4-C5-C6-C7 -56°; C4-C5-C8-N9 151°; C5-C8-N9-H31 -4°; S11-C12-C13-C14 70°; C2 on C3 equatorial; C6 on C5 equatorial; C8 on C5 axial; C13 on C12 equatorial; Br17 on C16 axial,2.53

**CC[C@@H]1C[C@@](CC)(C(N)=O)S[C@H](CCO)[C@H]1Br**

conformer,shape,energy above the lowest (kcal/mol)
1,C1-C2-C3-C4 71°; C4-C5-C6-C7 64°; C4-C5-C8-N9 158°; C5-C8-N9-H31 -14°; S11-C12-C13-C14 -62°; C2 on C3 equatorial; C6 on C5 equatorial; C8 on C5 axial; C13 on C12 equatorial; Br17 on C16 equatorial,0.00
2,C1-C2-C3-C4 71°; C4-C5-C6-C7 -55°; C4-C5-C8-N9 149°; C5-C8-N9-H31 174°; S11-C12-C13-C14 -74°; C2 on C3 equatorial; C6 on C5 equatorial; C8 on C5 axial; C13 on C12 equatorial; Br17 on C16 equatorial,0.81
3,C1-C2-C3-C4 72°; C4-C5-C6-C7 65°; C4-C5-C8-N9 160°; C5-C8-N9-H31 -179°; S11-C12-C13-C14 -70°; C2 on C3 equatorial; C6 on C5 equatorial; C8 on C5 axial; C13 on C12 equatorial; Br17 on C16 equatorial,1.27
4,C1-C2-C3-C4 71°; C4-C5-C6-C7 -56°; C4-C5-C8-N9 150°; C5-C8-N9-H31 175°; S11-C12-C13-C14 -72°; C2 on C3 equatorial; C6 on C5 equatorial; C8 on C5 axial; C13 on C12 equatorial; Br17 on C16 equatorial,1.85
5,C1-C2-C3-C4 73°; C4-C5-C6-C7 65°; C4-C5-C8-N9 161°; C5-C8-N9-H31 -178°; S11-C12-C13-C14 -75°; C2 on C3 equatorial; C6 on C5 equatorial; C8 on C5 axial; C13 on C12 equatorial; Br17 on C16 equatorial,1.91

**CC[C@@H]1C[C@@H](C[C@@H]2CCC[C@@H]3C[C@@H]3C2)CCN1**

conformer,shape,energy above the lowest (kcal/mol)
1,C1-C2-C3-C4 -176°; C4-C5-C6-C7 -180°; C5-C6-C7-C8 -172°; C2 on C3 axial; C6 on C5 equatorial,0.00
2,C1-C2-C3-C4 -61°; C4-C5-C6-C7 -178°; C5-C6-C7-C8 -170°; C2 on C3 axial; C6 on C5 equatorial,0.48
3,C1-C2-C3-C4 -61°; C4-C5-C6-C7 -110°; C5-C6-C7-C8 -173°; C2 on C3 axial; C6 on C5 equatorial,2.15
4,C1-C2-C3-C4 -62°; C4-C5-C6-C7 -176°; C5-C6-C7-C8 175°; C2 on C3 axial; C6 on C5 equatorial,4.53
5,C1-C2-C3-C4 57°; C4-C5-C6-C7 -173°; C5-C6-C7-C8 -106°; C2 on C3 equatorial; C6 on C5 axial,5.43